Calculated positions (Å), a relaxed molecule. Atoms in no particular order

atom,x (Å),y (Å),z (Å)
O1,-1.554,0.801,-1.077
H2,-1.401,-0.236,3.653
H3,2.921,0.644,-2.855
C4,0.768,1.264,-1.207
H5,1.355,2.049,-0.726
O6,-0.885,0.457,3.202
C7,-0.524,0.993,-0.464
H8,-2.789,-1.043,-0.259
O9,1.179,-1.066,-0.913
H10,0.253,1.738,1.427
C11,-1.053,0.212,1.893
H12,3.587,0.790,-1.238
C13,2.982,0.153,-1.884
C14,1.609,0.000,-1.293
H15,3.452,-0.820,-1.985
H16,-2.509,-2.641,0.483
O17,-2.349,-1.522,2.683
H18,-1.163,-1.695,-0.223
C19,-0.420,1.002,1.004
C20,-2.101,-1.648,0.328
C21,-1.895,-1.024,1.667
H22,0.535,1.592,-2.221

SMILES: CC(=O)CC(=O)/C=C(/O)C(C)=O